**Computed tautomeric equilibria (isolated molecules, 298.15 K, ±1.5 kJ/mol)**

tautomer A: tautomer B | ΔH (A to B) (kJ/mol) | ΔG (A to B) (kJ/mol)
Cc1nccnn1: C=C1N=NC=CN1 | 111 | 111
OB(O)c1c[nH]cn1: OB(O)c1cnc[nH]1 | 1 | 0
Cc1snnc1O: CC1SN=NC1=O | 39 | 40
CSCC(C)(C)C(N)=O: CSCC(C)(C)C(=N)O | 44 | 46
CC(=O)C=C(O)C=O: CC(O)=CC(=O)C=O | 1 | 2
CC(=O)C=C(O)C=O: C=C(O)C=C(O)C=O | 48 | 51
CC(=O)C=C(O)C=O: CC(=O)CC(=O)C=O | 19 | 15
CC(=O)C=C(O)C=O: C=C(O)CC(=O)C=O | 69 | 70
O=[N+]([O-])C=CC[SiH3]: [O-][N+](O)=C=CC[SiH3] | 177 | 174
CC(F)CCC(N)=O: CC(F)CCC(=N)O | 51 | 55
CC(F)CCC(N)=O: CC(F)CC=C(N)O | 93 | 98
CCC=NO: CCCN=O | 64 | 63
C=Cc1ccnc(O)n1: C=Cc1ccnc(=O)[nH]1 | 15 | 12
C=Cc1ccnc(O)n1: C=Cc1cc[nH]c(=O)n1 | 13 | 12
Sc1ncon1: S=c1nco[nH]1 | 56 | 58
CCC=C(O)CS(C)=O: CCCC(O)=CS(C)=O | -8 | -7
CCC=C(O)CS(C)=O: CCCC(=O)CS(C)=O | -27 | -29
CC(N)CCC(=O)O: CC(N)CC=C(O)O | 82 | 80